# Bond strengths, calculated (isolated molecules, 298.15 K, some bonds left out, ±0.5 kcal/mol)

## c1ccc2c(c1)CCS2

{"bond": "C-H", "radicals_formed": "[CH]1CSc2ccccc21 + [H]", "bond_dissociation_enthalpy_kcal_per_mol": 84.9}
{"bond": "C-H", "radicals_formed": "[CH]1Cc2ccccc2S1 + [H]", "bond_dissociation_enthalpy_kcal_per_mol": 90.9}
{"bond": "C-H", "radicals_formed": "[c]1cccc2c1CCS2 + [H]", "bond_dissociation_enthalpy_kcal_per_mol": 112.4}
{"bond": "C-H", "radicals_formed": "[c]1ccc2c(c1)SCC2 + [H]", "bond_dissociation_enthalpy_kcal_per_mol": 112.8}
{"bond": "C-H", "radicals_formed": "[c]1ccc2c(c1)CCS2 + [H]", "bond_dissociation_enthalpy_kcal_per_mol": 113.1}
{"bond": "C-H", "radicals_formed": "[c]1cccc2c1SCC2 + [H]", "bond_dissociation_enthalpy_kcal_per_mol": 113.4}

## C#CCC=CCCl

{"bond": "C-Cl", "radicals_formed": "C#CCC=C[CH2] + [Cl]", "bond_dissociation_enthalpy_kcal_per_mol": 69.9}
{"bond": "C-H", "radicals_formed": "C#C[CH]C=CCCl + [H]", "bond_dissociation_enthalpy_kcal_per_mol": 78.7}
{"bond": "C-H", "radicals_formed": "C#CCC=C[CH]Cl + [H]", "bond_dissociation_enthalpy_kcal_per_mol": 84.0}
{"bond": "C-C", "radicals_formed": "C#C[CH2] + [CH]=CCCl", "bond_dissociation_enthalpy_kcal_per_mol": 90.4}
{"bond": "C-C", "radicals_formed": "[CH]=CCC#C + [CH2]Cl", "bond_dissociation_enthalpy_kcal_per_mol": 100.3}
{"bond": "C-H", "radicals_formed": "C#CCC=[C]CCl + [H]", "bond_dissociation_enthalpy_kcal_per_mol": 109.5}
{"bond": "C-C", "radicals_formed": "[C]#C + [CH2]C=CCCl", "bond_dissociation_enthalpy_kcal_per_mol": 109.7}
{"bond": "C-H", "radicals_formed": "C#CC[C]=CCCl + [H]", "bond_dissociation_enthalpy_kcal_per_mol": 110.1}
{"bond": "C-H", "radicals_formed": "[C]#CCC=CCCl + [H]", "bond_dissociation_enthalpy_kcal_per_mol": 133.5}

## FC(F)(F)c1ccc(C2C=CCCC2)cc1

{"bond": "C-H", "radicals_formed": "FC(F)(F)c1ccc([C]2C=CCCC2)cc1 + [H]", "bond_dissociation_enthalpy_kcal_per_mol": 77.2}
{"bond": "C-H", "radicals_formed": "FC(F)(F)c1ccc(C2C=C[CH]CC2)cc1 + [H]", "bond_dissociation_enthalpy_kcal_per_mol": 84.1}
{"bond": "C-C", "radicals_formed": "FC(F)(F)c1cc[c]cc1 + [CH]1C=CCCC1", "bond_dissociation_enthalpy_kcal_per_mol": 87.8}
{"bond": "C-H", "radicals_formed": "FC(F)(F)c1ccc(C2C=CC[CH]C2)cc1 + [H]", "bond_dissociation_enthalpy_kcal_per_mol": 99.0}
{"bond": "C-H", "radicals_formed": "FC(F)(F)c1ccc(C2[CH]CCC=C2)cc1 + [H]", "bond_dissociation_enthalpy_kcal_per_mol": 99.4}
{"bond": "C-H", "radicals_formed": "FC(F)(F)c1ccc(C2C=[C]CCC2)cc1 + [H]", "bond_dissociation_enthalpy_kcal_per_mol": 109.3}
{"bond": "C-H", "radicals_formed": "FC(F)(F)c1ccc(C2[C]=CCCC2)cc1 + [H]", "bond_dissociation_enthalpy_kcal_per_mol": 109.9}
{"bond": "C-C", "radicals_formed": "F[C](F)F + [c]1ccc(C2C=CCCC2)cc1", "bond_dissociation_enthalpy_kcal_per_mol": 111.2}
{"bond": "C-H", "radicals_formed": "FC(F)(F)c1c[c]c(C2C=CCCC2)cc1 + [H]", "bond_dissociation_enthalpy_kcal_per_mol": 113.2}
{"bond": "C-H", "radicals_formed": "FC(F)(F)c1[c]cc(C2C=CCCC2)cc1 + [H]", "bond_dissociation_enthalpy_kcal_per_mol": 113.9}
{"bond": "C-F", "radicals_formed": "[F] + F[C](F)c1ccc(C2C=CCCC2)cc1", "bond_dissociation_enthalpy_kcal_per_mol": 119.6}

## COCCC(=O)C=C(O)CF

{"bond": "C-C", "radicals_formed": "[CH2]OC + [CH2]C(=O)C=C(O)CF", "bond_dissociation_enthalpy_kcal_per_mol": 80.5}
{"bond": "C-O", "radicals_formed": "[CH3] + [O]CCC(=O)C=C(O)CF", "bond_dissociation_enthalpy_kcal_per_mol": 84.2}
{"bond": "C-O", "radicals_formed": "C[O] + [CH2]CC(=O)C=C(O)CF", "bond_dissociation_enthalpy_kcal_per_mol": 85.5}
{"bond": "C-H", "radicals_formed": "COCCC(=O)C=C(O)[CH]F + [H]", "bond_dissociation_enthalpy_kcal_per_mol": 88.8}
{"bond": "C-C", "radicals_formed": "[CH2]COC + O=[C]C=C(O)CF", "bond_dissociation_enthalpy_kcal_per_mol": 89.4}
{"bond": "C-H", "radicals_formed": "COC[CH]C(=O)C=C(O)CF + [H]", "bond_dissociation_enthalpy_kcal_per_mol": 92.1}
{"bond": "C-H", "radicals_formed": "CO[CH]CC(=O)C=C(O)CF + [H]", "bond_dissociation_enthalpy_kcal_per_mol": 95.4}
{"bond": "O-H", "radicals_formed": "COCCC(=O)C=C([O])CF + [H]", "bond_dissociation_enthalpy_kcal_per_mol": 96.0}
{"bond": "C-H", "radicals_formed": "[CH2]OCCC(=O)C=C(O)CF + [H]", "bond_dissociation_enthalpy_kcal_per_mol": 96.5}
{"bond": "C-F", "radicals_formed": "[CH2]C(O)=CC(=O)CCOC + [F]", "bond_dissociation_enthalpy_kcal_per_mol": 98.6}
{"bond": "C-C", "radicals_formed": "COCC[C]=O + [CH]=C(O)CF", "bond_dissociation_enthalpy_kcal_per_mol": 109.6}
{"bond": "C-H", "radicals_formed": "COCCC(=O)[C]=C(O)CF + [H]", "bond_dissociation_enthalpy_kcal_per_mol": 117.7}
{"bond": "C-O", "radicals_formed": "COCCC(=O)C=[C]CF + [OH]", "bond_dissociation_enthalpy_kcal_per_mol": 120.6}

## C=CC1CC(C(C)(C)C)CCC1=O

{"bond": "C-H", "radicals_formed": "C=C[C]1CC(C(C)(C)C)CCC1=O + [H]", "bond_dissociation_enthalpy_kcal_per_mol": 78.4}
{"bond": "C-C", "radicals_formed": "C=CC1C[CH]CCC1=O + C[C](C)C", "bond_dissociation_enthalpy_kcal_per_mol": 83.5}
{"bond": "C-C", "radicals_formed": "C=CC1CC([C](C)C)CCC1=O + [CH3]", "bond_dissociation_enthalpy_kcal_per_mol": 85.6}
{"bond": "C-C", "radicals_formed": "[CH]=C + CC(C)(C)C1C[CH]C(=O)CC1", "bond_dissociation_enthalpy_kcal_per_mol": 90.8}
{"bond": "C-H", "radicals_formed": "C=CC1CC(C(C)(C)C)C[CH]C1=O + [H]", "bond_dissociation_enthalpy_kcal_per_mol": 91.1}
{"bond": "C-H", "radicals_formed": "C=CC1C[C](C(C)(C)C)CCC1=O + [H]", "bond_dissociation_enthalpy_kcal_per_mol": 97.6}
{"bond": "C-H", "radicals_formed": "C=CC1CC(C(C)(C)C)[CH]CC1=O + [H]", "bond_dissociation_enthalpy_kcal_per_mol": 98.1}
{"bond": "C-H", "radicals_formed": "C=CC1[CH]C(C(C)(C)C)CCC1=O + [H]", "bond_dissociation_enthalpy_kcal_per_mol": 98.3}
{"bond": "C-H", "radicals_formed": "[CH2]C(C)(C)C1CCC(=O)C(C=C)C1 + [H]", "bond_dissociation_enthalpy_kcal_per_mol": 101.6}
{"bond": "C-H", "radicals_formed": "C=[C]C1CC(C(C)(C)C)CCC1=O + [H]", "bond_dissociation_enthalpy_kcal_per_mol": 107.9}
{"bond": "C-H", "radicals_formed": "[CH]=CC1CC(C(C)(C)C)CCC1=O + [H]", "bond_dissociation_enthalpy_kcal_per_mol": 110.9}

## N#Cc1ccc(F)o1

{"bond": "C-H", "radicals_formed": "N#Cc1[c]cc(F)o1 + [H]", "bond_dissociation_enthalpy_kcal_per_mol": 121.1}
{"bond": "C-H", "radicals_formed": "N#Cc1c[c]c(F)o1 + [H]", "bond_dissociation_enthalpy_kcal_per_mol": 122.7}
{"bond": "C-F", "radicals_formed": "N#Cc1cc[c]o1 + [F]", "bond_dissociation_enthalpy_kcal_per_mol": 130.5}
{"bond": "C-C", "radicals_formed": "[C]#N + Fc1cc[c]o1", "bond_dissociation_enthalpy_kcal_per_mol": 139.1}

## C=CCNC(=O)OCCC

{"bond": "C-H", "radicals_formed": "C=C[CH]NC(=O)OCCC + [H]", "bond_dissociation_enthalpy_kcal_per_mol": 79.1}
{"bond": "C-N", "radicals_formed": "[CH2]C=C + CCCOC([NH])=O", "bond_dissociation_enthalpy_kcal_per_mol": 80.9}
{"bond": "C-C", "radicals_formed": "[CH2]OC(=O)NCC=C + [CH2]C", "bond_dissociation_enthalpy_kcal_per_mol": 88.9}
{"bond": "C-O", "radicals_formed": "C=CCNC([O])=O + [CH2]CC", "bond_dissociation_enthalpy_kcal_per_mol": 89.6}
{"bond": "C-C", "radicals_formed": "[CH2]COC(=O)NCC=C + [CH3]", "bond_dissociation_enthalpy_kcal_per_mol": 90.6}
{"bond": "C-C", "radicals_formed": "[CH]=C + [CH2]NC(=O)OCCC", "bond_dissociation_enthalpy_kcal_per_mol": 93.9}
{"bond": "C-H", "radicals_formed": "C=CCNC(=O)O[CH]CC + [H]", "bond_dissociation_enthalpy_kcal_per_mol": 98.0}
{"bond": "C-O", "radicals_formed": "C=CCN[C]=O + CCC[O]", "bond_dissociation_enthalpy_kcal_per_mol": 99.2}
{"bond": "C-H", "radicals_formed": "C=CCNC(=O)OC[CH]C + [H]", "bond_dissociation_enthalpy_kcal_per_mol": 99.4}
{"bond": "C-N", "radicals_formed": "C=CC[NH] + CCCO[C]=O", "bond_dissociation_enthalpy_kcal_per_mol": 101.4}
{"bond": "C-H", "radicals_formed": "[CH2]CCOC(=O)NCC=C + [H]", "bond_dissociation_enthalpy_kcal_per_mol": 101.5}
{"bond": "N-H", "radicals_formed": "C=CC[N]C(=O)OCCC + [H]", "bond_dissociation_enthalpy_kcal_per_mol": 107.6}
{"bond": "C-H", "radicals_formed": "C=[C]CNC(=O)OCCC + [H]", "bond_dissociation_enthalpy_kcal_per_mol": 109.4}
{"bond": "C-H", "radicals_formed": "[CH]=CCNC(=O)OCCC + [H]", "bond_dissociation_enthalpy_kcal_per_mol": 111.5}

## COCC#CCC(=O)OC

{"bond": "C-O", "radicals_formed": "C[O] + [CH2]C#CCC(=O)OC", "bond_dissociation_enthalpy_kcal_per_mol": 72.8}
{"bond": "C-C", "radicals_formed": "[CH2]C#CCOC + CO[C]=O", "bond_dissociation_enthalpy_kcal_per_mol": 80.6}
{"bond": "C-H", "radicals_formed": "CO[CH]C#CCC(=O)OC + [H]", "bond_dissociation_enthalpy_kcal_per_mol": 84.0}
{"bond": "C-H", "radicals_formed": "COCC#C[CH]C(=O)OC + [H]", "bond_dissociation_enthalpy_kcal_per_mol": 84.9}
{"bond": "C-O", "radicals_formed": "[CH3] + COC(=O)CC#CC[O]", "bond_dissociation_enthalpy_kcal_per_mol": 85.1}
{"bond": "C-O", "radicals_formed": "COCC#CCC([O])=O + [CH3]", "bond_dissociation_enthalpy_kcal_per_mol": 87.9}
{"bond": "C-H", "radicals_formed": "[CH2]OCC#CCC(=O)OC + [H]", "bond_dissociation_enthalpy_kcal_per_mol": 97.2}
{"bond": "C-H", "radicals_formed": "[CH2]OC(=O)CC#CCOC + [H]", "bond_dissociation_enthalpy_kcal_per_mol": 99.7}
{"bond": "C-O", "radicals_formed": "COCC#CC[C]=O + C[O]", "bond_dissociation_enthalpy_kcal_per_mol": 100.2}
{"bond": "C-C", "radicals_formed": "[C]#CCOC + [CH2]C(=O)OC", "bond_dissociation_enthalpy_kcal_per_mol": 118.9}
{"bond": "C-C", "radicals_formed": "[CH2]OC + [C]#CCC(=O)OC", "bond_dissociation_enthalpy_kcal_per_mol": 120.3}